# Calculated vibrations (isolated molecules, harmonic)

## CP(C)c1c([N+](=O)[O-])ccc2cnccc12, C11H11N2O2P

Harmonic vibrations (cm^-1): 50, 55, 82, 108, 156, 169, 184, 190, 206, 211, 242, 268, 305, 322, 380, 403, 426, 453, 540, 553, 589, 605, 682, 694, 702, 733, 754, 804, 813, 825, 829, 841, 851, 897, 921, 942, 949, 969, 978, 999, 1015, 1070, 1147, 1175, 1208, 1239, 1290, 1318, 1328, 1334, 1369, 1405, 1420, 1433, 1463, 1470, 1481, 1490, 1498, 1518, 1588, 1613, 1621, 1656, 3038, 3043, 3124, 3125, 3145, 3148, 3149, 3189, 3191, 3213, 3214
Zero-point energy: 127.8 kcal/mol
Entropy at 298.15 K (vibrations below 60 cm^-1 counted as 60): 503.1 J/(mol K)
Rotational constants (GHz): 0.815, 0.397, 0.294

## C#Cc1ccccc1/C=C(/C)[C@H]1[C@H](/C=C/C)[C@@H](F)[C@@H]1CC, C20H23F

Harmonic vibrations (cm^-1): 17, 25, 42, 44, 71, 80, 90, 110, 121, 128, 134, 146, 183, 186, 203, 214, 224, 263, 272, 307, 322, 348, 358, 375, 397, 447, 461, 488, 501, 525, 530, 559, 577, 592, 622, 640, 657, 678, 737, 771, 772, 783, 794, 840, 848, 878, 899, 902, 930, 947, 973, 986, 999, 1003, 1014, 1031, 1044, 1061, 1064, 1069, 1099, 1107, 1113, 1124, 1136, 1162, 1168, 1176, 1186, 1205, 1211, 1238, 1247, 1249, 1259, 1303, 1307, 1316, 1327, 1333, 1338, 1359, 1370, 1397, 1405, 1418, 1418, 1419, 1457, 1479, 1489, 1490, 1494, 1496, 1502, 1508, 1514, 1514, 1607, 1643, 1696, 1725, 2161, 3022, 3030, 3031, 3032, 3047, 3051, 3064, 3067, 3081, 3090, 3093, 3106, 3116, 3117, 3119, 3127, 3143, 3149, 3183, 3194, 3202, 3210, 3461
Zero-point energy: 233.3 kcal/mol
Entropy at 298.15 K (vibrations below 60 cm^-1 counted as 60): 643.0 J/(mol K)
Rotational constants (GHz): 0.382, 0.228, 0.172

## C#Cc1ccccc1/C=C(/C)[C@H]1[C@H](/C=C\C)[C@H](F)[C@H]1CC, C20H23F

Harmonic vibrations (cm^-1): 17, 29, 43, 55, 64, 87, 99, 116, 123, 128, 146, 155, 168, 191, 204, 219, 229, 262, 282, 293, 332, 346, 373, 392, 439, 448, 467, 497, 508, 533, 562, 566, 581, 620, 627, 644, 656, 706, 742, 768, 771, 777, 792, 838, 848, 867, 889, 899, 932, 956, 960, 971, 989, 1002, 1006, 1019, 1043, 1050, 1058, 1062, 1063, 1073, 1096, 1114, 1119, 1134, 1169, 1176, 1197, 1204, 1222, 1241, 1246, 1251, 1274, 1279, 1296, 1303, 1311, 1318, 1338, 1349, 1371, 1397, 1400, 1414, 1417, 1418, 1453, 1481, 1486, 1487, 1492, 1496, 1500, 1508, 1512, 1513, 1607, 1644, 1692, 1712, 2160, 3024, 3028, 3035, 3035, 3039, 3082, 3085, 3088, 3092, 3092, 3100, 3112, 3116, 3126, 3131, 3146, 3148, 3167, 3184, 3195, 3204, 3211, 3462
Zero-point energy: 233.4 kcal/mol
Entropy at 298.15 K (vibrations below 60 cm^-1 counted as 60): 638.3 J/(mol K)
Rotational constants (GHz): 0.495, 0.198, 0.177

## C#Cc1ccccc1/C=C(/C)[C@H]1[C@@H](/C=C/C)[C@H](F)[C@@H]1CC, C20H23F

Harmonic vibrations (cm^-1): 21, 46, 52, 53, 64, 71, 88, 125, 132, 143, 149, 163, 179, 187, 204, 210, 224, 261, 284, 301, 309, 345, 366, 374, 384, 405, 468, 477, 518, 524, 553, 561, 579, 626, 627, 641, 653, 706, 735, 774, 776, 786, 808, 833, 854, 865, 897, 903, 944, 954, 973, 982, 990, 998, 1004, 1019, 1031, 1052, 1058, 1062, 1068, 1090, 1111, 1116, 1120, 1133, 1166, 1175, 1189, 1209, 1214, 1237, 1243, 1251, 1275, 1279, 1288, 1300, 1304, 1336, 1339, 1352, 1360, 1390, 1391, 1412, 1414, 1417, 1425, 1477, 1487, 1490, 1494, 1496, 1500, 1508, 1510, 1514, 1607, 1642, 1713, 1724, 2160, 3025, 3028, 3030, 3030, 3054, 3071, 3086, 3088, 3088, 3090, 3097, 3109, 3113, 3117, 3124, 3129, 3129, 3137, 3182, 3192, 3200, 3210, 3460
Zero-point energy: 233.1 kcal/mol
Entropy at 298.15 K (vibrations below 60 cm^-1 counted as 60): 639.7 J/(mol K)
Rotational constants (GHz): 0.356, 0.289, 0.209